**Geometry (calculated, isolated molecules, Å, at the energy minimum)**

C=C[C@H](OC(=O)COC(C)=O)c1ccc(C)cc1, C14H16O4

34
C14H16O4
H -4.9507 0.7308 -2.8476
C 0.9736 -0.5511 -1.1162
H 3.7122 3.2650 4.1016
H 2.7326 -3.4434 -1.9612
O 1.4773 1.0005 3.3641
C -4.7375 -0.0653 -2.1367
H 2.0381 3.6038 3.6077
O 1.0577 1.4306 0.6983
H -0.4421 1.6932 -1.6691
C 1.1796 0.2983 1.0757
H 1.4577 0.3937 -1.3655
H 2.4175 -2.7702 -0.2652
O 1.1820 -0.7895 0.2952
H -5.1569 -0.9922 -2.5234
H 2.1824 -0.7988 2.6071
C -2.4314 0.9240 -1.9232
C -2.6848 -1.4381 -1.6261
C 1.3331 -0.1248 2.5213
C 2.7013 2.8753 4.0704
O 3.5729 1.1949 2.5794
C -3.2598 -0.1963 -1.8994
C -0.5026 -0.4307 -1.4033
H 2.3335 2.6784 5.0740
H -3.3101 -2.3216 -1.6111
H 0.4267 -0.6340 2.8380
C -1.0689 0.8118 -1.6718
H -2.8563 1.8965 -2.1360
C 2.6755 1.6225 3.2546
C -1.3227 -1.5574 -1.3846
H -0.8901 -2.5293 -1.1860
C 2.2918 -2.6833 -1.3337
H -5.2578 0.1727 -1.2082
H 1.5043 -1.5984 -2.9469
C 1.6218 -1.6680 -1.8721

Rotational constants (GHz): 0.704, 0.213, 0.180

C=C[C@H](OC(=O)COC(C)=O)c1ccncc1, C12H13NO4

30
C12H13NO4
H -4.7184 -0.5650 1.0490
C -4.3028 -0.4019 2.0417
H -1.7730 2.9507 0.8628
H -0.9995 1.8547 2.0316
C 1.4001 -0.6912 -0.7181
C 0.9540 -1.3356 0.4268
C 2.4092 -2.7656 -1.3634
O -1.8956 -0.4554 2.1481
O -2.9249 1.3934 1.4059
H 2.9855 -3.3574 -2.0627
O 0.3547 1.3693 0.0499
H 0.3565 -0.8312 1.1714
H 0.5355 0.8338 -1.9343
C 1.2741 -2.6795 0.6012
H 2.5244 -0.9754 -2.5377
C 2.1475 -1.4305 -1.6317
H -4.9322 0.3215 2.5535
H 0.9320 -3.2011 1.4856
C 2.7415 2.1729 -2.2576
C -0.9712 1.1712 0.0053
H 2.1196 2.1366 -3.1423
H 3.6702 2.7201 -2.3229
C -2.9151 0.1319 1.8921
O -1.5496 0.5343 -0.8293
C -1.6324 1.9116 1.1497
C 2.3763 1.5625 -1.1334
H 3.0009 1.5979 -0.2489
C 1.1164 0.7652 -1.0142
H -4.2717 -1.3384 2.5860
N 1.9883 -3.3994 -0.2644

Rotational constants (GHz): 0.697, 0.319, 0.236

C=C[C@H](OC(=O)COC(F)(F)F)B(O)O, C6H8BF3O5

23
C6H8BF3O5
C -1.4069 -0.0417 -0.8468
C 0.7841 0.3212 0.0333
C 3.9576 0.1348 1.7314
H -0.6846 2.4134 -0.3591
O -3.4868 1.0307 0.1338
H -0.9479 0.2333 -1.7991
O -1.6057 2.4226 -0.0700
C 1.8444 -0.3228 0.8942
H -1.9681 -1.4600 -3.1008
H 1.4364 -0.4968 1.8890
B -2.1925 1.2141 -0.2294
F 3.5775 -0.0008 3.0072
C -2.4401 -1.8398 -2.2039
H -3.8745 1.8362 0.4846
H 2.1217 -1.2799 0.4526
O -0.3071 -0.4298 0.0601
O 2.9579 0.5548 0.9430
H -2.7287 -1.6468 -0.1341
C -2.2420 -1.2624 -1.0212
O 0.9227 1.3477 -0.5835
F 4.4428 -1.0527 1.3506
H -3.0880 -2.6974 -2.3078
F 4.9280 1.0220 1.6758

Rotational constants (GHz): 1.239, 0.234, 0.215

C=C[C@H](OC(=O)COC(F)(F)F)SC, C7H9F3O3S

23
C7H9F3O3S
H 0.1877 -1.3551 -2.2476
O -0.9559 2.5084 -0.1960
C -1.8450 -0.6227 2.4400
C 0.9798 -0.8863 -2.8260
C 1.1364 0.9196 -0.7394
H -3.0011 0.6291 -0.2328
H 0.7735 -1.0172 -3.8853
O -0.0684 0.4310 -0.1301
S 1.0001 0.8933 -2.5405
C -2.3078 0.7257 0.5988
F -2.8560 -0.2057 3.2091
H 1.9369 -1.3387 -2.5828
H 3.0781 -1.4575 0.9000
H 1.2535 1.9748 -0.4952
C 2.1908 -0.9297 0.5837
C 2.2865 0.1153 -0.2346
O -2.1520 -0.5836 1.1347
C -1.0307 1.3373 0.0588
H -2.7343 1.4107 1.3281
F -1.5632 -1.8695 2.7615
F -0.7947 0.1468 2.7437
H 1.2367 -1.2700 0.9575
H 3.2490 0.4439 -0.6056

Rotational constants (GHz): 1.062, 0.350, 0.312

C=C[C@H](OC(=O)COC)C1CC1, C9H14O3

26
C9H14O3
C 0.9575 -0.6976 2.4418
C 0.1122 -0.1619 1.3287
O -0.0611 -1.5840 -3.2550
H 1.3441 -0.3352 -2.3887
H -0.0150 0.2699 -4.1759
C -1.1179 1.8951 2.2713
H -1.4678 -0.0575 -3.1922
H -1.9237 1.3604 0.2735
C -0.1105 -0.8618 -0.9282
O 0.7200 -0.5302 0.0740
H -1.0606 2.9681 0.3265
H 0.6028 -0.4314 3.4306
O -1.3092 -0.8935 -0.8563
C -1.2124 1.9987 0.7749
C 0.7088 -1.1995 -2.1616
C -0.7314 -0.4969 -3.8649
H 2.6126 -1.7638 3.1644
H 0.9143 1.8675 1.3928
H -0.8825 -0.6112 1.3645
H -1.7763 1.1924 2.7618
H 2.4342 -1.6966 1.3231
H 1.3634 -2.0322 -1.9068
H -1.2337 -0.8921 -4.7421
H -0.9037 2.7880 2.8370
C 2.0613 -1.4262 2.2994
C -0.0252 1.3315 1.4074

Rotational constants (GHz): 1.407, 0.566, 0.436

C=C[C@H](OC(=O)COC)C1CCC1, C10H16O3

29
C10H16O3
O 0.7086 -3.8227 0.7519
C -1.2121 1.2548 -0.1362
H -1.9947 0.9981 -0.8538
H 0.8004 -3.0995 -1.1855
H 0.8970 0.9428 0.0919
O 0.0202 -0.6899 -0.8320
C -2.2235 2.3312 1.4230
H -0.1827 1.1035 -2.7917
H 1.7439 2.5791 -3.1038
H -0.7846 0.7612 1.9438
C -1.6540 0.9008 1.3029
H -3.2715 2.3686 1.1304
C 1.5280 2.1368 -2.1423
C 2.1173 -3.9345 0.8371
H -0.7725 -3.0768 -0.3871
H -0.3382 3.1017 0.6223
C 0.5003 -1.4692 0.1499
H 2.5698 -2.9957 1.1551
C -1.3018 2.7461 0.2547
C 0.4799 1.3358 -1.9655
H -2.0997 2.8470 2.3717
C 0.1166 0.7468 -0.6432
O 1.0118 -1.0760 1.1636
C 0.2943 -2.9261 -0.2283
H -1.6789 3.4467 -0.4861
H 2.3250 -4.7043 1.5736
H 2.1971 2.3693 -1.3243
H -2.3328 0.0614 1.4352
H 2.5369 -4.2371 -0.1273

Rotational constants (GHz): 1.247, 0.436, 0.357